Electron affinities of radicals, calculated (isolated molecules, 298.15 K, machine-learned potential, ±0.5 kcal/mol)

| radical | anion | electron affinity (kcal/mol) |
| --- | --- | --- |
| O=C[C]1CCC(C2CCC2)C1 | O=C[C-]1CCC(C2CCC2)C1 | 35.8 |
| O=C[C]1CCC(S)C1 | O=C[C-]1CCC(S)C1 | 40.7 |
| O=C[C]1CCC(C=O)C1 | O=C[C-]1CCC(C=O)C1 | 42.4 |
| O=C[C]1CCC([N+](=O)[O-])C1 | O=C[C-]1CCC([N+](=O)[O-])C1 | 46.8 |
| O=CC1CCC([S])C1 | O=CC1CCC([S-])C1 | 56.4 |
| O=[N+]([O-])C1CCC([S])C1 | O=[N+]([O-])C1CCC([S-])C1 | 60.4 |
| [O]B(O)C1CCCC1 | [O-]B(O)C1CCCC1 | 69.7 |
| [O]B(O)C1CCC(C2CCC2)C1 | [O-]B(O)C1CCC(C2CCC2)C1 | 69.8 |
| [O]B(O)C1CCC(F)C1 | [O-]B(O)C1CCC(F)C1 | 75.1 |